**Tautomeric equilibria (computed, isolated molecules, 298.15 K, ±0.6 kcal/mol)**

tautomer A	tautomer B	ΔH (A to B) (kcal/mol)	ΔG (A to B) (kcal/mol)
C=CC(SC=CC(=O)OC)C(C)=O	C=CC(SC=CC(=O)OC)=C(C)O	4.7	4.9
C=CC(SC=CC(=O)OC)C(C)=O	C=CC(SC=CC(=O)OC)C(=C)O	13.5	14.0
C=CC(SC=CC(=O)OC)C(C)=O	C=C(O)C(=CC)SC=CC(=O)OC	8.0	8.1
C=CC(SC=CC(=O)OC)C(C)=O	CC=C(SC=CC(=O)OC)C(C)=O	-3.6	-4.1
C=CC(SC=CCC(=O)O)C(=C)C	C=CC(SC=CC=C(O)O)C(=C)C	20.6	21.3
C=CC(SC=CCC(=O)O)C(F)(F)F	C=CC(SC=CC=C(O)O)C(F)(F)F	19.9	19.8
C=CC(SC=CCCO)C(=O)O	C=CC(SC=CCCO)=C(O)O	16.5	15.2
C=CC(SC=CN(C)C)C(C)=O	C=C(O)C(=CC)SC=CN(C)C	7.7	8.3
C=CC(SC=CN(C)C)C(C)=O	CC=C(SC=CN(C)C)C(C)=O	-3.7	-3.6
C=CC(SC=CN(C)C)C(C)=O	C=CC(SC=CN(C)C)C(=C)O	10.9	11.7
C=CC(SC=CN(C)C)C(C)=O	C=CC(SC=CN(C)C)=C(C)O	3.0	3.6
C=CC(SC=CO)C(=O)OC	C=CC(SC=CO)=C(O)OC	17.3	17.4
C=CC(SC=CO)C(=O)OC	C=CC(SCC=O)=C(O)OC	9.6	10.0
C=CC(SC=CO)C(=O)OC	C=CC(SCC=O)C(=O)OC	-2.2	-2.8
C=CC(SC=CO)c1ccc(C#N)cc1	C=CC(SCC=O)c1ccc(C#N)cc1	-5.3	-5.3
C=CC(SC=COC(C)=O)S(C)(=O)=O	C=CC(SC=COC(=C)O)S(C)(=O)=O	25.8	27.8
C=CC(SC=CS(C)(=O)=O)C(=O)OC	C=CC(SC=CS(C)(=O)=O)=C(O)OC	14.8	15.2
C=CC(SC=C[N+](=O)[O-])[N+](=O)[O-]	C=CC(SC=C=[N+]([O-])O)[N+](=O)[O-]	38.0	37.2
C=CC(SC=C[N+](=O)[O-])[N+](=O)[O-]	C=CC(SC=C[N+](=O)[O-])=[N+]([O-])O	8.1	7.9
C=CC(SC=C[N+](=O)[O-])[N+](=O)[O-]	C=CC(SC=C=[N+]([O-])O)=[N+]([O-])O	46.6	45.8
C=CC(SC=C[N+](=O)[O-])c1ccc([N+](=O)[O-])cc1	C=CC(SC=C=[N+]([O-])O)c1ccc([N+](=O)[O-])cc1	40.0	38.7
C=CC(SC=Cc1ccc(OC)cc1)C(C)=O	C=CC(SC=Cc1ccc(OC)cc1)=C(C)O	1.9	2.4
C=CC(SC=Cc1ccc(OC)cc1)C(C)=O	C=CC(SC=Cc1ccc(OC)cc1)C(=C)O	11.5	12.3
C=CC(SC=Cc1ccc(OC)cc1)C(C)=O	C=C(O)C(=CC)SC=Cc1ccc(OC)cc1	7.2	7.7
C=CC(SC=Cc1ccc(OC)cc1)C(C)=O	CC=C(SC=Cc1ccc(OC)cc1)C(C)=O	-4.4	-4.5